Computed conformers (isolated molecules, atoms numbered as in the SMILES, hydrogens last, from a machine-learned potential, ±0.4 kJ/mol)

CP(C)/C=C/C=C/C=C/c1ccc([N+](=O)[O-])cc1

| conformer | shape | ΔE (kJ/mol) |
| --- | --- | --- |
| 1 | C1-P2-C4-C5 130°; C4-C5-C6-C7 180°; C6-C7-C8-C9 180°; C8-C9-C10-C11 0°; C12-C13-N14-O15 1° | 0.00 |
| 2 | C1-P2-C4-C5 -122°; C4-C5-C6-C7 -178°; C6-C7-C8-C9 -179°; C8-C9-C10-C11 -179°; C12-C13-N14-O15 0° | 0.13 |
| 3 | C1-P2-C4-C5 22°; C4-C5-C6-C7 -180°; C6-C7-C8-C9 -178°; C8-C9-C10-C11 -169°; C12-C13-N14-O15 -180° | 0.36 |
| 4 | C1-P2-C4-C5 125°; C4-C5-C6-C7 179°; C6-C7-C8-C9 12°; C8-C9-C10-C11 174°; C12-C13-N14-O15 -1° | 14.54 |

CP(C)/C=C/C=C/C=C\c1ccc([N+](=O)[O-])cc1

| conformer | shape | ΔE (kJ/mol) |
| --- | --- | --- |
| 1 | C1-P2-C4-C5 22°; C4-C5-C6-C7 -179°; C6-C7-C8-C9 -175°; C8-C9-C10-C11 39°; C12-C13-N14-O15 -2° | 0.00 |
| 2 | C1-P2-C4-C5 128°; C4-C5-C6-C7 -179°; C6-C7-C8-C9 -175°; C8-C9-C10-C11 38°; C12-C13-N14-O15 179° | 0.22 |
| 3 | C1-P2-C4-C5 47°; C4-C5-C6-C7 -179°; C6-C7-C8-C9 -175°; C8-C9-C10-C11 40°; C12-C13-N14-O15 -1° | 11.78 |

CP(C)/C=C/C=C\C=C/c1ccc([N+](=O)[O-])cc1

| conformer | shape | ΔE (kJ/mol) |
| --- | --- | --- |
| 1 | C1-P2-C4-C5 -20°; C4-C5-C6-C7 -178°; C6-C7-C8-C9 -173°; C8-C9-C10-C11 39°; C12-C13-N14-O15 -1° | 0.00 |
| 2 | C1-P2-C4-C5 130°; C4-C5-C6-C7 179°; C6-C7-C8-C9 175°; C8-C9-C10-C11 -40°; C12-C13-N14-O15 0° | 0.02 |
| 3 | C1-P2-C4-C5 133°; C4-C5-C6-C7 -180°; C6-C7-C8-C9 171°; C8-C9-C10-C11 143°; C12-C13-N14-O15 -1° | 0.03 |
| 4 | C1-P2-C4-C5 121°; C4-C5-C6-C7 168°; C6-C7-C8-C9 -47°; C8-C9-C10-C11 -21°; C12-C13-N14-O15 4° | 2.43 |

CP(C)/C=C/C=C/C=C\c1cccs1

| conformer | shape | ΔE (kJ/mol) |
| --- | --- | --- |
| 1 | C1-P2-C4-C5 -130°; C4-C5-C6-C7 180°; C6-C7-C8-C9 175°; C8-C9-C10-C11 -35° | 0.00 |
| 2 | C1-P2-C4-C5 -127°; C4-C5-C6-C7 -179°; C6-C7-C8-C9 -173°; C8-C9-C10-C11 30° | 0.10 |
| 3 | C1-P2-C4-C5 124°; C4-C5-C6-C7 -179°; C6-C7-C8-C9 -173°; C8-C9-C10-C11 32° | 0.60 |
| 4 | C1-P2-C4-C5 50°; C4-C5-C6-C7 179°; C6-C7-C8-C9 -176°; C8-C9-C10-C11 35° | 11.84 |
| 5 | C1-P2-C4-C5 129°; C4-C5-C6-C7 24°; C6-C7-C8-C9 -174°; C8-C9-C10-C11 35° | 12.13 |

CP(C)/C=C/C=C\C=C\c1cccs1

| conformer | shape | ΔE (kJ/mol) |
| --- | --- | --- |
| 1 | C1-P2-C4-C5 131°; C4-C5-C6-C7 -179°; C6-C7-C8-C9 178°; C8-C9-C10-C11 177° | 0.00 |
| 2 | C1-P2-C4-C5 -130°; C4-C5-C6-C7 180°; C6-C7-C8-C9 -179°; C8-C9-C10-C11 5° | 4.36 |
| 3 | C1-P2-C4-C5 -137°; C4-C5-C6-C7 40°; C6-C7-C8-C9 -173°; C8-C9-C10-C11 -177° | 10.91 |
| 4 | C1-P2-C4-C5 50°; C4-C5-C6-C7 -180°; C6-C7-C8-C9 -180°; C8-C9-C10-C11 -180° | 11.51 |
| 5 | C1-P2-C4-C5 51°; C4-C5-C6-C7 180°; C6-C7-C8-C9 -179°; C8-C9-C10-C11 3° | 16.50 |

CS(=O)(=O)/C=C/C=C/C=C/B(O)O

| conformer | shape | ΔE (kJ/mol) |
| --- | --- | --- |
| 1 | C1-S2-C5-C6 -112°; C5-C6-C7-C8 -179°; C7-C8-C9-C10 -179°; C9-C10-B11-O12 -178°; C10-B11-O12-H23 0° | 0.00 |
| 2 | C1-S2-C5-C6 -110°; C5-C6-C7-C8 -179°; C7-C8-C9-C10 -179°; C9-C10-B11-O12 -179°; C10-B11-O12-H23 -180° | 9.66 |
| 3 | C1-S2-C5-C6 115°; C5-C6-C7-C8 -21°; C7-C8-C9-C10 -180°; C9-C10-B11-O12 -179°; C10-B11-O12-H23 -180° | 21.90 |